# Enthalpies of isomers, calculated (gas phase, 298.15 K, ±3 kJ/mol)

## C9H14N2

| isomer | relative enthalpy (kJ/mol) |
| --- | --- |
| C#CCC[C@](N)(C#N)C(C)C | 214 |
| C=C[C@H](C#N)N/C=C/C(C)C | 187 |
| C=C[C@H](CC#N)C[C@H](N)C=C | 173 |
| CC(C)(C)/C=C/C=N/CC#N | 147 |
| C=Cc1cc(C(C)(C)C)n[nH]1 | 103 |
| CNc1cccc(N(C)C)c1 | 92 |
| CN(C)c1ccc(CN)cc1 | 87 |
| CCc1cc(N(C)C)ccn1 | 63 |
| NCCCCc1ccncc1 | 55 |
| CC(C)(C)c1ccncc1N | 31 |
| Cc1cnc(C(C)(C)C)nc1 | 13 |
| Cc1nccc(C(C)(C)C)n1 | 0 |

## C11H9F3O3

| isomer | relative enthalpy (kJ/mol) |
| --- | --- |
| O=C1OC[C@H](C(F)(F)F)[C@H]1Oc1ccccc1 | 27 |
| O=C1OC[C@H](c2ccccc2)[C@H]1OC(F)(F)F | 0 |